# Computed electron affinities of radicals (isolated molecules, 298.15 K, ±2 kJ/mol)

radical: anion | electron affinity (kJ/mol)
COOCC(=O)[CH]O: COOCC(=O)[CH-]O | 167.6
[CH2]C(=O)OC1COC(OS(=O)(=O)O)C1: [CH2-]C(=O)OC1COC(OS(=O)(=O)O)C1 | 236.4
COOCC(=O)C[O]: COOCC(=O)C[O-] | 245.7
CC(=O)OC1COC(OS([O])(=O)=O)C1: CC(=O)OC1COC(OS(=O)(=O)[O-])C1 | 477.9